## Geometry and vibrations, computed (gas phase, Å, at the energy minimum)

### OB(O)C[C@@H](O)c1nc(NC(O)(O)C(F)(F)c2nnsn2)ns1, C7H9BF2N6O5S2

Frequencies (harmonic, cm-1): 18, 23, 28, 40, 52, 63, 66, 106, 121, 129, 154, 170, 182, 194, 233, 252, 266, 271, 293, 329, 349, 351, 368, 391, 400, 465, 472, 479, 500, 520, 536, 543, 551, 564, 571, 605, 615, 636, 651, 657, 681, 695, 749, 762, 775, 801, 816, 828, 876, 891, 910, 935, 1004, 1012, 1028, 1042, 1080, 1100, 1138, 1143, 1155, 1173, 1188, 1197, 1213, 1230, 1248, 1259, 1315, 1358, 1362, 1390, 1397, 1419, 1439, 1462, 1484, 1509, 1522, 1567, 1589, 3026, 3031, 3088, 3567, 3598, 3708, 3854, 3859, 3902
Zero-point energy: 547.8 kJ/mol
Entropy at 298.15 K (vibrations below 60 cm^-1 counted as 60): 651.3 J/(mol K)
Rotational constants (GHz): 0.535, 0.096, 0.087

32
OB(O)C[C@@H](O)c1nc(NC(O)(O)C(F)(F)c2nnsn2)ns1
N -3.27 4.74 -2.95
C -1.05 1.82 -0.93
H 2.78 -2.31 2.19
C -0.20 0.17 0.64
S -2.08 5.80 -3.37
H 0.83 -3.48 4.35
B 1.99 -3.39 0.39
C 0.72 -2.76 2.55
F 0.75 2.98 -1.95
H -1.25 2.36 0.89
S -0.61 -0.30 2.97
O 1.00 -4.23 -0.03
H -0.01 -3.52 2.26
N -0.78 0.73 1.68
H 0.09 0.15 -1.33
C 0.23 -1.45 2.02
N -0.83 4.85 -3.03
C -0.49 2.55 -2.18
H 3.52 -2.32 -0.18
N -2.71 3.64 -2.54
O 2.89 -2.95 -0.53
N -0.10 0.79 -0.58
C -1.35 3.72 -2.59
F -0.43 1.66 -3.21
H 2.43 -4.01 2.43
O -1.15 2.81 0.03
H -2.89 1.89 -1.49
O 0.74 -2.61 3.96
N 0.39 -1.06 0.78
C 2.07 -3.10 1.94
O -2.26 1.20 -1.22
H 1.02 -4.36 -0.98

### Cc1ccc(NC(=O)Nc2cncc(OC(F)(F)F)c2)nc1, C13H11F3N4O2

Frequencies (harmonic, cm-1): 14, 18, 37, 46, 68, 72, 81, 86, 101, 154, 162, 219, 249, 264, 310, 326, 344, 350, 362, 401, 420, 472, 490, 515, 525, 544, 553, 589, 596, 632, 643, 659, 698, 712, 743, 746, 753, 792, 803, 827, 834, 893, 902, 915, 936, 941, 951, 989, 1010, 1014, 1038, 1047, 1053, 1071, 1160, 1187, 1191, 1214, 1240, 1250, 1260, 1262, 1289, 1307, 1318, 1333, 1350, 1360, 1403, 1424, 1461, 1487, 1494, 1503, 1516, 1542, 1607, 1629, 1643, 1653, 1672, 1772, 3042, 3109, 3129, 3154, 3172, 3179, 3198, 3200, 3257, 3370, 3637
Zero-point energy: 627.7 kJ/mol
Entropy at 298.15 K (vibrations below 60 cm^-1 counted as 60): 600.9 J/(mol K)
Rotational constants (GHz): 0.793, 0.103, 0.094

33
Cc1ccc(NC(=O)Nc2cncc(OC(F)(F)F)c2)nc1
H 2.40 4.95 2.28
C -1.01 0.36 -2.37
C -0.37 -1.26 0.87
C -2.05 -1.99 -3.09
N -0.45 -0.40 -0.18
H 0.27 -1.43 2.75
H 3.65 4.19 3.26
C -2.02 -0.92 -3.96
C 2.57 4.28 3.11
H -2.43 -1.01 -4.96
H -0.59 1.32 -2.10
H -0.06 0.53 -0.01
C 1.95 1.92 3.83
H 1.32 3.36 0.85
F -0.97 -4.56 -3.10
C -1.01 -0.68 -1.43
C 1.36 2.63 1.65
H 1.37 -0.09 4.29
C -1.56 -1.90 -1.80
C 1.39 0.70 3.55
C 0.82 0.50 2.28
O -2.67 -3.17 -3.51
C -1.85 -4.12 -4.00
H -1.60 -2.73 -1.12
N -1.50 0.26 -3.60
F -1.15 -3.69 -5.05
N 0.80 1.44 1.35
H 2.40 2.10 4.79
N 0.25 -0.74 2.01
H 2.15 4.74 4.01
O -0.79 -2.40 0.89
C 1.95 2.94 2.86
F -2.59 -5.14 -4.38

### CO[C@@H](O)[C@](C)(O[C@@H]1CCS1)/C(C)=N/O, C9H17NO4S

Frequencies (harmonic, cm-1): 37, 45, 60, 76, 86, 93, 115, 128, 143, 177, 215, 237, 262, 275, 301, 319, 332, 348, 358, 376, 411, 440, 478, 515, 535, 564, 616, 628, 688, 711, 729, 823, 836, 866, 935, 956, 972, 980, 1005, 1008, 1031, 1052, 1094, 1120, 1125, 1139, 1159, 1175, 1187, 1203, 1223, 1228, 1256, 1271, 1292, 1298, 1316, 1386, 1392, 1403, 1407, 1417, 1445, 1479, 1483, 1485, 1494, 1495, 1498, 1504, 1507, 1523, 1699, 3019, 3041, 3060, 3063, 3064, 3085, 3100, 3114, 3123, 3129, 3147, 3149, 3151, 3161, 3187, 3771, 3845
Zero-point energy: 697.9 kJ/mol
Entropy at 298.15 K (vibrations below 60 cm^-1 counted as 60): 558.0 J/(mol K)
Rotational constants (GHz): 0.659, 0.393, 0.307

32
CO[C@@H](O)[C@](C)(O[C@@H]1CCS1)/C(C)=N/O
C 1.63 -0.64 -0.81
O 1.52 -3.14 2.45
O 1.01 1.92 0.17
H 1.58 3.86 0.04
C -2.33 0.14 -3.32
H -2.98 -0.22 -1.28
H 1.74 0.72 1.66
O -0.20 1.10 1.97
H -0.66 -1.85 2.99
H 0.71 3.45 1.54
H 1.65 0.18 -1.52
H 2.60 -0.72 -0.33
N 1.65 -2.13 1.48
S -0.73 -0.71 -3.06
H -1.02 0.98 1.47
C -0.93 0.31 -1.52
H -3.12 -0.51 -3.68
O -0.76 -0.34 -0.29
H 1.43 -1.58 -1.34
C -2.41 0.52 -1.83
C 1.45 3.11 0.82
C -0.75 -2.00 1.91
H 2.40 2.94 1.32
H -2.21 0.99 -3.98
H -1.60 -1.44 1.54
C 0.52 -1.58 1.24
C 0.57 -0.42 0.25
H 2.42 -3.46 2.51
H -2.79 1.51 -1.61
C 0.84 0.86 1.06
H -0.32 1.20 -1.59
H -0.91 -3.06 1.75

### CO[C@@H](O)[C@](C)(O[C@@H]1CCS1)/C(C)=N\O, C9H17NO4S

Frequencies (harmonic, cm-1): 41, 52, 64, 76, 92, 106, 140, 150, 180, 219, 234, 243, 249, 255, 285, 320, 331, 343, 354, 396, 421, 442, 487, 510, 549, 572, 606, 632, 656, 689, 728, 820, 837, 869, 940, 947, 958, 981, 1004, 1009, 1038, 1056, 1092, 1122, 1124, 1138, 1155, 1167, 1187, 1204, 1222, 1233, 1256, 1271, 1296, 1297, 1309, 1383, 1390, 1404, 1418, 1422, 1454, 1480, 1482, 1484, 1486, 1495, 1498, 1507, 1514, 1524, 1704, 3019, 3053, 3059, 3063, 3085, 3097, 3112, 3116, 3122, 3130, 3145, 3149, 3149, 3158, 3171, 3764, 3849
Zero-point energy: 698.8 kJ/mol
Entropy at 298.15 K (vibrations below 60 cm^-1 counted as 60): 549.1 J/(mol K)
Rotational constants (GHz): 0.729, 0.402, 0.326

32
CO[C@@H](O)[C@](C)(O[C@@H]1CCS1)/C(C)=N\O
C -1.78 2.78 1.09
H 2.44 1.53 -3.57
H -1.94 2.73 2.17
C -0.28 -2.92 0.13
H 0.79 1.45 -0.98
S 2.69 0.05 -1.65
C 1.32 0.08 1.33
H -0.48 -3.87 0.63
H -1.04 -2.74 -0.63
O -0.50 -1.16 3.29
H 1.59 1.07 0.99
C -1.18 0.52 1.01
H -1.39 3.76 0.83
O 0.11 -0.47 -0.74
N -0.52 -2.20 2.34
C 0.66 0.40 -2.92
H -2.73 2.60 0.58
H 2.47 -0.17 -4.11
H -0.01 1.15 -3.32
H 1.20 0.11 2.41
C -0.29 -1.82 1.14
O -2.30 0.11 0.27
H -1.46 0.45 2.06
C 2.14 0.51 -3.33
O -0.80 1.83 0.69
H 0.28 -0.59 -3.16
H 2.12 -0.62 1.09
C 0.90 0.46 -1.41
H -1.98 -0.06 -0.62
C 0.02 -0.39 0.70
H 0.68 -2.96 -0.38
H -0.69 -1.63 4.10

### CSCOC(=O)/C=C\[SiH3], C5H10O2SSi

Frequencies (harmonic, cm-1): 25, 40, 81, 96, 130, 180, 220, 271, 284, 301, 356, 418, 525, 576, 650, 675, 712, 722, 774, 782, 840, 893, 928, 950, 966, 978, 991, 994, 1016, 1050, 1169, 1234, 1304, 1351, 1370, 1403, 1459, 1474, 1486, 1639, 1755, 2230, 2270, 2279, 3057, 3095, 3147, 3153, 3156, 3168, 3193
Zero-point energy: 369.8 kJ/mol
Entropy at 298.15 K (vibrations below 60 cm^-1 counted as 60): 443.2 J/(mol K)
Rotational constants (GHz): 2.586, 0.550, 0.494

19
CSCOC(=O)/C=C\[SiH3]
H 0.00 -2.54 -2.12
H 0.22 0.13 2.31
C -0.10 0.50 -0.62
C 1.22 0.45 2.59
H 2.05 2.77 -0.17
H -2.99 -0.63 -2.02
H -1.92 1.45 -1.38
H 1.29 0.47 3.67
C -1.44 0.49 -1.23
C 1.62 1.87 0.25
S 1.56 2.12 2.02
H 1.95 -0.25 2.19
H -2.24 -3.32 -1.89
H 2.21 1.00 0.00
H -1.03 -2.70 0.08
Si -1.24 -2.38 -1.35
O 0.32 1.75 -0.36
O 0.54 -0.50 -0.39
C -2.01 -0.68 -1.57

### NC(=O)[C@@H]1C(=O)N[C@H]1CCO, C6H10N2O3

Frequencies (harmonic, cm-1): 64, 84, 107, 165, 179, 202, 247, 276, 380, 402, 425, 438, 497, 542, 575, 634, 691, 701, 728, 762, 861, 885, 939, 946, 1000, 1057, 1095, 1107, 1121, 1139, 1169, 1203, 1231, 1252, 1290, 1306, 1351, 1395, 1407, 1413, 1434, 1458, 1485, 1512, 1639, 1738, 1837, 3010, 3031, 3050, 3087, 3097, 3104, 3547, 3617, 3651, 3707
Zero-point energy: 450.2 kJ/mol
Entropy at 298.15 K (vibrations below 60 cm^-1 counted as 60): 423.8 J/(mol K)
Rotational constants (GHz): 1.552, 0.956, 0.639

21
NC(=O)[C@@H]1C(=O)N[C@H]1CCO
N -2.85 -0.47 -0.78
H 0.04 -0.53 2.94
C 2.10 1.11 -0.73
H 0.01 -1.35 -0.70
C -1.01 -1.33 1.24
H -3.04 -1.21 -0.13
H 2.19 -0.77 0.32
H -0.05 1.22 0.92
C 1.83 0.25 0.49
C 0.36 0.21 0.82
O -1.90 -2.08 1.56
O -1.30 0.95 -1.65
H 3.18 1.15 -0.91
C -0.56 -0.68 -0.07
N -0.05 -0.66 1.94
C -1.60 0.02 -0.91
H -3.58 -0.07 -1.34
H 1.76 2.13 -0.54
H 2.38 0.66 1.35
O 1.52 0.59 -1.91
H 0.58 0.85 -1.93